Calculated positions (Å), a relaxed molecule. Atoms in no particular order

H1: at (-1.292, 0.381, -1.543)
H2: at (-1.212, 2.050, 0.189)
C3: at (-0.843, -0.372, -0.895)
C4: at (-0.412, 1.507, 0.676)
H5: at (-0.942, -0.885, -3.429)
Br6: at (-2.492, -1.263, -0.131)
O7: at (-0.085, -1.272, -1.584)
H8: at (2.415, -0.457, 2.417)
C9: at (0.939, -0.481, 0.865)
H10: at (0.012, 3.071, 2.077)
C11: at (1.622, 0.093, 1.930)
C12: at (-0.683, -1.730, -2.788)
H13: at (-1.579, -2.309, -2.569)
H14: at (1.191, -1.472, 0.518)
C15: at (0.272, 2.078, 1.740)
H16: at (1.824, 1.814, 3.199)
C17: at (1.291, 1.371, 2.370)
C18: at (-0.082, 0.227, 0.237)
H19: at (0.055, -2.353, -3.281)

SMILES: CO[C@@H](Br)c1ccccc1